# Tautomeric equilibria (computed, gas phase, 298.15 K, machine-learned potential, ±3 kJ/mol)

tautomer A,tautomer B,ΔH (A to B) (kJ/mol),ΔG (A to B) (kJ/mol)
CS(=O)(=O)c1cccc(C(=O)NCS)c1,CS(=O)(=O)c1cccc(C(O)=NCS)c1,53,54